Computed conformers of CP(C)[C@@H]1C[N@]1O (isolated molecules, atoms numbered as in the SMILES, hydrogens last, ±0.4 kJ/mol)

| conformer | shape | energy above the lowest (kJ/mol) |
| --- | --- | --- |
| 1 | C1-P2-C4-C5 -109°; C5-N6-O7-H17 143° | 0.00 |
| 2 | C1-P2-C4-C5 -9°; C5-N6-O7-H17 -180° | 2.23 |
| 3 | C1-P2-C4-C5 130°; C5-N6-O7-H17 144° | 5.66 |

17
CP(C)[C@@H]1C[N@]1O conformer 1, 0.00 kJ/mol
C -1.42 0.62 -1.55
P -0.61 -0.63 -0.47
C -1.65 -0.45 1.02
C 0.78 0.44 0.05
C 2.16 0.16 -0.46
N 1.83 -0.08 0.95
O 1.64 -1.49 1.16
H -1.57 1.58 -1.04
H -2.40 0.24 -1.86
H -0.83 0.78 -2.45
H -1.20 -1.02 1.84
H -2.64 -0.86 0.82
H -1.76 0.59 1.33
H 0.53 1.47 0.29
H 2.27 -0.73 -1.06
H 2.86 0.96 -0.63
H 2.02 -1.60 2.04

17
CP(C)[C@@H]1C[N@]1O conformer 2, 2.23 kJ/mol
C 0.53 1.65 -0.07
P -0.96 0.61 0.18
C -0.89 0.48 2.02
C -0.34 -1.08 -0.17
C 0.99 -1.42 -0.73
N -0.20 -1.54 -1.58
O -0.20 -0.39 -2.45
H 1.40 1.27 0.46
H 0.75 1.72 -1.14
H 0.31 2.65 0.30
H -1.64 -0.22 2.37
H 0.09 0.16 2.37
H -1.12 1.45 2.45
H -0.83 -1.83 0.44
H 1.46 -2.36 -0.49
H 1.65 -0.61 -1.00
H -1.00 -0.53 -2.96

17
CP(C)[C@@H]1C[N@]1O conformer 3, 5.66 kJ/mol
C 0.77 0.68 1.83
P 1.32 0.37 0.11
C 0.33 1.62 -0.80
C 0.48 -1.22 -0.22
C -0.35 -1.49 -1.42
N -0.95 -1.57 -0.08
O -1.76 -0.40 0.15
H 1.17 -0.10 2.48
H 1.19 1.64 2.16
H -0.31 0.70 1.91
H 0.45 1.47 -1.87
H -0.73 1.59 -0.54
H 0.74 2.59 -0.55
H 1.09 -2.05 0.13
H -0.28 -2.43 -1.95
H -0.66 -0.63 -2.00
H -2.49 -0.78 0.65